Heats of reaction (computed, isolated molecules, 298.15 K, ±0.4 to 0.9 kcal/mol):

reaction	type	ΔH (kcal/mol)
O=C(CCl)Nc1cccc(C2CC2)c1 + [H][H] -> CCCc1cccc(NC(=O)CCl)c1	opening of the three-membered ring with hydrogen	-35.4
O=C(CCl)Nc1cccc(C2CC2)c1 + O -> Nc1cccc(C2CC2)c1 + O=C(O)CCl	hydrolysis of the C(=O)-N bond	6.6
O=C(CCl)Nc1cccc(C2CC2)c1 + O[N+](=O)[O-] -> O=C(CCl)Nc1ccc([N+](=O)[O-])c(C2CC2)c1 + O	nitration of the aromatic ring with nitric acid	-27.3
O=C(CCl)Nc1cccc(C2CC2)c1 + ClCl -> O=C(Nc1cccc(C2CC2)c1)C(Cl)Cl + Cl	chlorination of a saturated carbon	-22.9
C=CNCC(=O)O + BrBr -> O=C(O)CNC(Br)CBr	addition of bromine to the C=C bond	-27.3
C=CNCC(=O)O + CO -> C=CNCC(=O)OC + O	esterification with methanol	-5.1
C=CNCC(=O)O + C=CC=C -> O=C(O)CNC1CC=CCC1	Diels-Alder reaction with 1,3-butadiene	-34.9
C=CNCC(=O)O + Br -> CC(Br)NCC(=O)O	addition of hydrogen bromide to the C=C bond	-18.0
OCOO -> O=CO + O	loss of water from the hydroperoxide	-72.9
OCOO -> O=COO + [H][H]	loss of hydrogen from the alcohol	6.2
OCOO + ClCl -> OOC(O)Cl + Cl	chlorination of a saturated carbon	-32.9
OCOO + [H][H] -> OCO + O	reduction of the hydroperoxide with hydrogen	-76.1